## Calculated conformers (gas phase, atoms numbered as in the SMILES, hydrogens last, from a machine-learned potential, ±0.004 eV)

### O=C(O)CNCS

| conformer | shape | energy above the lowest (eV) |
| --- | --- | --- |
| 1 | O1-C2-O3-H8 0°; O1-C2-C4-N5 19°; C2-C4-N5-C6 91°; C4-N5-C6-S7 -50°; N5-C6-S7-H14 -62° | 0.000 |
| 2 | O1-C2-O3-H8 -1°; O1-C2-C4-N5 -19°; C2-C4-N5-C6 160°; C4-N5-C6-S7 -60°; N5-C6-S7-H14 -72° | 0.001 |
| 3 | O1-C2-O3-H8 -1°; O1-C2-C4-N5 -20°; C2-C4-N5-C6 166°; C4-N5-C6-S7 -62°; N5-C6-S7-H14 84° | 0.024 |
| 4 | O1-C2-O3-H8 -179°; O1-C2-C4-N5 164°; C2-C4-N5-C6 154°; C4-N5-C6-S7 65°; N5-C6-S7-H14 -74°; hydrogen bond O3-H···N5 1.98 Å | 0.065 |
| 5 | O1-C2-O3-H8 179°; O1-C2-C4-N5 -162°; C2-C4-N5-C6 87°; C4-N5-C6-S7 176°; N5-C6-S7-H14 65°; hydrogen bond O3-H···N5 1.95 Å | 0.090 |

14
O=C(O)CNCS conformer 1, 0.000 eV
O -1.3095 -0.5525 -1.4244
C -0.4094 0.2462 -1.4091
O 0.3134 0.5652 -2.4948
C -0.0115 1.0688 -0.2039
N -0.4908 0.5208 1.0440
C 0.4120 -0.3943 1.6891
S 1.1113 -1.7709 0.6873
H -0.0339 0.0361 -3.2238
H -0.4296 2.0653 -0.3637
H 1.0714 1.1748 -0.1843
H -1.3856 0.0754 0.8835
H 1.2978 0.1439 2.0240
H -0.0796 -0.8138 2.5612
H -0.0561 -2.3648 0.4150

14
O=C(O)CNCS conformer 2, 0.001 eV
O 2.0775 1.2061 -0.1093
C 1.5970 0.5345 0.7651
O 2.2603 0.1947 1.8834
C 0.2191 -0.0614 0.7330
N -0.5898 0.6270 -0.2448
C -1.7404 -0.0994 -0.6908
S -1.4503 -1.7291 -1.5041
H 3.1442 0.5749 1.8048
H -0.2250 0.0096 1.7258
H 0.3487 -1.1292 0.5066
H -0.0059 0.9253 -1.0155
H -2.3755 -0.3413 0.1600
H -2.3124 0.5178 -1.3760
H -0.9475 -1.2293 -2.6381

14
O=C(O)CNCS conformer 3, 0.024 eV
O -0.6405 2.4169 -0.3127
C -1.1452 1.4578 0.2064
O -2.2824 1.5176 0.9215
C -0.5732 0.0683 0.1887
N 0.3673 -0.0591 -0.8964
C 1.1973 -1.2247 -0.8355
S 2.3283 -1.3911 0.6124
H -2.5510 2.4451 0.9304
H -1.3824 -0.6548 0.0849
H -0.1207 -0.0855 1.1797
H 0.9130 0.7895 -0.9713
H 0.5827 -2.1208 -0.8728
H 1.8605 -1.2308 -1.6960
H 1.4461 -1.9285 1.4605

14
O=C(O)CNCS conformer 4, 0.065 eV
O 0.5662 1.5920 -2.6318
C -0.0488 0.8492 -1.9215
O -1.1754 0.2384 -2.3076
C 0.4086 0.4852 -0.5148
N -0.6709 -0.1126 0.2601
C -0.2319 -0.9957 1.3157
S 0.7059 -0.2309 2.6866
H -1.4692 -0.2830 -1.5390
H 0.8547 1.3709 -0.0619
H 1.2004 -0.2572 -0.6356
H -1.2483 0.6181 0.6585
H -1.1013 -1.4385 1.7950
H 0.3645 -1.7953 0.8838
H 1.8453 -0.0406 2.0124

### O=CCNCC1CC1

| conformer | shape | energy above the lowest (eV) |
| --- | --- | --- |
| 1 | O1-C2-C3-N4 8°; C2-C3-N4-C5 73°; C3-N4-C5-C6 -173°; N4-C5-C6-C7 83° | 0.000 |
| 2 | O1-C2-C3-N4 -13°; C2-C3-N4-C5 158°; C3-N4-C5-C6 -177°; N4-C5-C6-C7 84° | 0.025 |
| 3 | O1-C2-C3-N4 -11°; C2-C3-N4-C5 156°; C3-N4-C5-C6 71°; N4-C5-C6-C7 -161° | 0.035 |
| 4 | O1-C2-C3-N4 -7°; C2-C3-N4-C5 -71°; C3-N4-C5-C6 -72°; N4-C5-C6-C7 95° | 0.037 |
| 5 | O1-C2-C3-N4 -13°; C2-C3-N4-C5 -86°; C3-N4-C5-C6 56°; N4-C5-C6-C7 -160° | 0.043 |

19
O=CCNCC1CC1 conformer 1, 0.000 eV
O 0.8650 -2.5497 -0.0702
C 1.9167 -2.0206 -0.3354
C 2.0332 -0.6420 -0.9472
N 0.8053 0.1060 -1.0402
C 0.3385 0.5906 0.2570
C -1.0220 1.2023 0.1174
C -2.2129 0.2837 0.1365
C -1.9458 1.2020 1.2982
H 2.8725 -2.5503 -0.1648
H 2.7728 -0.0747 -0.3754
H 2.4734 -0.7853 -1.9403
H 0.0841 -0.4924 -1.4265
H 0.2870 -0.2075 1.0099
H 1.0560 1.3342 0.6130
H -1.0761 2.0523 -0.5483
H -2.0170 -0.7697 0.2794
H -3.0472 0.5133 -0.5079
H -2.5980 2.0510 1.4312
H -1.5854 0.7567 2.2136

19
O=CCNCC1CC1 conformer 2, 0.025 eV
O -2.0701 2.7394 -0.7064
C -2.1159 1.9477 -1.6155
C -1.2666 0.7115 -1.6862
N -0.1999 0.7378 -0.7233
C 0.3209 -0.5774 -0.3957
C 1.3789 -0.4767 0.6610
C 0.9494 -0.4180 2.1002
C 1.6272 -1.6491 1.5616
H -2.8257 2.0833 -2.4494
H -0.8778 0.6189 -2.7050
H -1.9673 -0.1343 -1.5554
H -0.5118 1.2199 0.1109
H -0.4680 -1.2634 -0.0449
H 0.7370 -1.0170 -1.3059
H 2.2359 0.1234 0.3894
H -0.1102 -0.4845 2.3030
H 1.5038 0.2132 2.7767
H 2.6417 -1.8458 1.8708
H 1.0185 -2.5291 1.4142

19
O=CCNCC1CC1 conformer 3, 0.035 eV
O 2.9160 -2.2254 -1.0583
C 2.7663 -1.0280 -1.0490
C 1.5107 -0.3471 -0.5878
N 0.4344 -1.2833 -0.4036
C -0.5882 -0.8457 0.5305
C -1.4194 0.2721 -0.0343
C -2.2065 1.1369 0.9051
C -1.0066 1.6996 0.1951
H 3.5809 -0.3535 -1.3635
H 1.7891 0.1952 0.3348
H 1.2525 0.4266 -1.3160
H 0.8209 -2.1805 -0.1418
H -1.2268 -1.7035 0.7446
H -0.1605 -0.5074 1.4894
H -1.8758 0.0502 -0.9892
H -2.1111 0.9358 1.9624
H -3.1833 1.4708 0.5925
H -1.1742 2.4138 -0.5964
H -0.1184 1.8735 0.7855

19
O=CCNCC1CC1 conformer 4, 0.037 eV
O 0.5004 0.1840 -2.9606
C 0.7526 1.0957 -2.2112
C 1.3835 0.9193 -0.8489
N 1.5298 -0.4422 -0.3949
C 0.2666 -1.0883 -0.0373
C -0.2930 -0.5513 1.2495
C -1.3086 0.5596 1.2267
C -1.7283 -0.8394 1.5791
H 0.5524 2.1420 -2.5104
H 0.8057 1.4960 -0.1244
H 2.3631 1.4069 -0.9004
H 1.9706 -0.9821 -1.1280
H -0.4953 -0.9960 -0.8231
H 0.4793 -2.1516 0.0786
H 0.4035 -0.5497 2.0769
H -1.2815 1.2954 2.0158
H -1.6145 0.9364 0.2605
H -2.3042 -1.3849 0.8458
H -1.9821 -1.0500 2.6062

### O=CCNCCl

| conformer | shape | energy above the lowest (eV) |
| --- | --- | --- |
| 1 | O1-C2-C3-N4 9°; C2-C3-N4-C5 -158°; C3-N4-C5-Cl6 62° | 0.000 |
| 2 | O1-C2-C3-N4 150°; C2-C3-N4-C5 -75°; C3-N4-C5-Cl6 -64° | 0.091 |
| 3 | O1-C2-C3-N4 -146°; C2-C3-N4-C5 -162°; C3-N4-C5-Cl6 -62° | 0.097 |
| 4 | O1-C2-C3-N4 -158°; C2-C3-N4-C5 77°; C3-N4-C5-Cl6 -64° | 0.111 |
| 5 | O1-C2-C3-N4 -4°; C2-C3-N4-C5 -72°; C3-N4-C5-Cl6 -80° | 0.188 |

12
O=CCNCCl conformer 1, 0.000 eV
O -2.0256 0.3878 1.4371
C -1.9124 -0.2431 0.4154
C -0.5971 -0.4793 -0.2678
N 0.4980 -0.0420 0.5590
C 1.6996 0.2470 -0.0994
Cl 1.5907 1.6300 -1.3251
H -2.7928 -0.6688 -0.0924
H -0.6453 0.0572 -1.2269
H -0.5145 -1.5435 -0.5052
H 0.1967 0.6825 1.1966
H 2.4611 0.5667 0.6001
H 2.0417 -0.5945 -0.6914

12
O=CCNCCl conformer 2, 0.091 eV
O -2.1772 -1.5887 0.1245
C -1.3296 -0.9895 -0.4864
C -0.8855 0.4150 -0.1433
N 0.5067 0.6077 -0.5053
C 1.4432 -0.0092 0.3495
Cl 1.4546 0.6427 2.0657
H -0.8267 -1.4325 -1.3654
H -1.1005 0.6109 0.9101
H -1.4935 1.0908 -0.7473
H 0.7269 1.5801 -0.6550
H 2.4534 0.1398 -0.0102
H 1.2282 -1.0671 0.4632

12
O=CCNCCl conformer 3, 0.097 eV
O 1.2532 2.0264 -1.9015
C 0.4901 1.6746 -1.0379
C 0.6204 0.3689 -0.2907
N -0.6932 -0.1547 0.0381
C -0.7243 -1.1295 1.0539
Cl 0.2084 -2.6647 0.6665
H -0.3621 2.3046 -0.7277
H 1.1382 0.5887 0.6477
H 1.2480 -0.3179 -0.8620
H -1.1759 -0.4800 -0.7882
H -0.2650 -0.7537 1.9617
H -1.7378 -1.4628 1.2401

12
O=CCNCCl conformer 4, 0.111 eV
O -0.1170 -1.0396 -2.5075
C -0.1185 -0.1763 -1.6679
C 0.8671 -0.1569 -0.5106
N 0.4717 0.6110 0.6513
C -0.4703 0.0218 1.5080
Cl -2.1324 -0.2811 0.7591
H -0.8105 0.6830 -1.7259
H 1.7972 0.2591 -0.9051
H 1.0757 -1.1849 -0.2170
H 0.2517 1.5715 0.4334
H -0.6712 0.6561 2.3620
H -0.1435 -0.9636 1.8203

### O=CCNCF

| conformer | shape | energy above the lowest (eV) |
| --- | --- | --- |
| 1 | O1-C2-C3-N4 -9°; C2-C3-N4-C5 161°; C3-N4-C5-F6 -61° | 0.000 |
| 2 | O1-C2-C3-N4 -154°; C2-C3-N4-C5 69°; C3-N4-C5-F6 -62° | 0.072 |
| 3 | O1-C2-C3-N4 -146°; C2-C3-N4-C5 -160°; C3-N4-C5-F6 -61° | 0.074 |
| 4 | O1-C2-C3-N4 150°; C2-C3-N4-C5 -79°; C3-N4-C5-F6 -65° | 0.079 |

12
O=CCNCF conformer 1, 0.000 eV
O 0.6620 -1.8081 1.6249
C -0.4306 -1.4121 1.3013
C -0.6514 -0.2606 0.3651
N 0.5850 0.4274 0.0891
C 0.5948 1.2347 -1.0567
F 0.3499 0.5112 -2.2430
H -1.3463 -1.9060 1.6657
H -1.3830 0.4154 0.8173
H -1.1258 -0.6836 -0.5314
H 1.3717 -0.2032 0.1503
H 1.5674 1.7017 -1.1779
H -0.1936 1.9833 -1.0047

12
O=CCNCF conformer 2, 0.072 eV
O 0.1029 0.2196 -2.6665
C 0.2981 0.5468 -1.5240
C 0.8044 -0.4170 -0.4654
N 0.4509 -0.0901 0.9015
C -0.9078 -0.2204 1.2303
F -1.7398 0.6391 0.4813
H 0.1429 1.5882 -1.1896
H 1.8930 -0.4435 -0.5500
H 0.4386 -1.4140 -0.7100
H 0.8385 0.7892 1.2092
H -1.0701 0.0303 2.2743
H -1.2515 -1.2282 1.0089

12
O=CCNCF conformer 3, 0.074 eV
O 2.2983 1.9508 0.3773
C 1.3233 1.3283 0.7145
C 0.7586 0.1676 -0.0690
N -0.6889 0.1404 0.0441
C -1.2981 -1.0945 -0.2438
F -1.0705 -1.5221 -1.5631
H 0.7768 1.5684 1.6437
H 1.1468 -0.7442 0.3945
H 1.1361 0.2043 -1.0919
H -1.1189 0.8899 -0.4788
H -0.8881 -1.8706 0.3989
H -2.3755 -1.0184 -0.1266

12
O=CCNCF conformer 4, 0.079 eV
O -0.1614 1.2577 2.3940
C -0.6341 0.6378 1.4757
C -0.3194 0.9183 0.0233
N -0.4143 -0.3026 -0.7588
C 0.6944 -1.1657 -0.6604
F 1.8695 -0.6032 -1.1850
H -1.3549 -0.1835 1.6403
H -1.0841 1.6128 -0.3292
H 0.6470 1.4215 -0.0433
H -0.6625 -0.1262 -1.7194
H 0.5116 -2.0781 -1.2209
H 0.9080 -1.3887 0.3837

### O=CCNC[N+](=O)[O-]

| conformer | shape | energy above the lowest (eV) |
| --- | --- | --- |
| 1 | O1-C2-C3-N4 -9°; C2-C3-N4-C5 162°; C3-N4-C5-N6 -65°; N4-C5-N6-O7 -15° | 0.000 |
| 2 | O1-C2-C3-N4 6°; C2-C3-N4-C5 -68°; C3-N4-C5-N6 -66°; N4-C5-N6-O7 -17° | 0.047 |
| 3 | O1-C2-C3-N4 -146°; C2-C3-N4-C5 79°; C3-N4-C5-N6 69°; N4-C5-N6-O7 18° | 0.086 |
| 4 | O1-C2-C3-N4 -152°; C2-C3-N4-C5 -162°; C3-N4-C5-N6 -66°; N4-C5-N6-O7 -21° | 0.088 |
| 5 | O1-C2-C3-N4 -11°; C2-C3-N4-C5 -92°; C3-N4-C5-N6 60°; N4-C5-N6-O7 -77° | 0.089 |

14
O=CCNC[N+](=O)[O-] conformer 1, 0.000 eV
O -2.7473 0.5726 -0.1567
C -2.1701 0.0596 0.7689
C -0.7514 -0.4287 0.6863
N -0.2795 -0.3821 -0.6755
C 1.1059 -0.4247 -0.8599
N 1.8714 0.7942 -0.2977
O 1.2298 1.7901 -0.0124
O 3.0792 0.6678 -0.1978
H -2.6544 -0.0596 1.7512
H -0.7109 -1.4484 1.0792
H -0.1762 0.2058 1.3760
H -0.7438 0.3516 -1.1918
H 1.3764 -0.4296 -1.9120
H 1.5709 -1.2686 -0.3577

14
O=CCNC[N+](=O)[O-] conformer 2, 0.047 eV
O -1.3651 0.8744 -1.8030
C -0.6751 1.5741 -1.1063
C 0.5009 1.0972 -0.2947
N 0.8364 -0.2914 -0.5173
C -0.0916 -1.2439 -0.0573
N -0.2478 -1.2857 1.4744
O 0.6210 -0.7605 2.1525
O -1.2283 -1.8682 1.9005
H -0.8840 2.6536 -1.0000
H 0.2865 1.3421 0.7559
H 1.3542 1.7161 -0.5777
H 1.7670 -0.4942 -0.1884
H 0.2177 -2.2547 -0.3077
H -1.0918 -1.0587 -0.4308

14
O=CCNC[N+](=O)[O-] conformer 3, 0.086 eV
O -1.7164 -0.7487 -2.2829
C -1.6682 -0.6604 -1.0828
C -1.0516 0.5122 -0.3523
N -0.4165 0.0599 0.8750
C 0.8486 -0.5315 0.7086
N 1.9512 0.4486 0.2700
O 1.7466 1.6400 0.4278
O 2.9680 -0.0522 -0.1747
H -2.0887 -1.4426 -0.4257
H -1.8709 1.1815 -0.0846
H -0.3887 1.0547 -1.0306
H -0.3977 0.7805 1.5791
H 1.2317 -0.9462 1.6369
H 0.8527 -1.2959 -0.0637

14
O=CCNC[N+](=O)[O-] conformer 4, 0.088 eV
O -0.7999 -0.5490 -3.2402
C -0.3502 -0.9371 -2.1929
C -0.5166 -0.1895 -0.8900
N 0.5968 -0.4697 0.0018
C 0.3747 -0.1751 1.3586
N 0.1869 1.3218 1.6585
O 0.6272 2.1177 0.8466
O -0.3663 1.5991 2.7075
H 0.2066 -1.8876 -2.1161
H -1.4276 -0.5771 -0.4240
H -0.6714 0.8709 -1.1000
H 1.4468 -0.0321 -0.3251
H 1.2236 -0.4541 1.9772
H -0.5307 -0.6383 1.7380

### O=[N+]([O-])CNCC1CC1

| conformer | shape | energy above the lowest (eV) |
| --- | --- | --- |
| 1 | O1-N2-C4-N5 -156°; N2-C4-N5-C6 65°; C4-N5-C6-C7 -178°; N5-C6-C7-C8 152° | 0.000 |
| 2 | O1-N2-C4-N5 -29°; N2-C4-N5-C6 -63°; C4-N5-C6-C7 -65°; N5-C6-C7-C8 91° | 0.012 |
| 3 | O1-N2-C4-N5 156°; N2-C4-N5-C6 -66°; C4-N5-C6-C7 177°; N5-C6-C7-C8 149° | 0.054 |
| 4 | O1-N2-C4-N5 -28°; N2-C4-N5-C6 -63°; C4-N5-C6-C7 -58°; N5-C6-C7-C8 -140° | 0.074 |
| 5 | O1-N2-C4-N5 -40°; N2-C4-N5-C6 -74°; C4-N5-C6-C7 67°; N5-C6-C7-C8 78° | 0.075 |

19
O=[N+]([O-])CNCC1CC1 conformer 1, 0.000 eV
O 2.2411 -3.1379 0.2788
N 1.7239 -2.1860 -0.2798
O 0.8935 -2.2473 -1.1709
C 2.1958 -0.7829 0.1605
N 1.2708 0.2413 -0.0865
C 0.0226 0.1467 0.6654
C -0.8966 1.2629 0.2749
C -2.3774 1.0531 0.3780
C -1.7196 1.0955 -0.9738
H 3.1187 -0.6443 -0.3967
H 2.4106 -0.9023 1.2183
H 1.0814 0.3401 -1.0744
H -0.4889 -0.8085 0.4915
H 0.2697 0.2030 1.7277
H -0.5258 2.2571 0.4817
H -2.9874 1.8928 0.6710
H -2.7210 0.0937 0.7354
H -1.8900 1.9621 -1.5932
H -1.6214 0.1609 -1.5079

19
O=[N+]([O-])CNCC1CC1 conformer 2, 0.012 eV
O -1.7250 1.5561 1.7761
N -1.0057 0.6202 2.0835
O -1.3517 -0.3654 2.7134
C 0.4770 0.6953 1.6648
N 0.7046 1.4443 0.4984
C 0.0871 0.9269 -0.7235
C 0.6529 -0.4064 -1.1173
C 0.0062 -1.6745 -0.6236
C -0.1376 -1.2649 -2.0609
H 0.7686 -0.3427 1.5572
H 0.9636 1.1403 2.5289
H 0.4671 2.4149 0.6394
H -1.0031 0.8411 -0.6285
H 0.2863 1.6572 -1.5075
H 1.7287 -0.4255 -1.2291
H -0.8643 -1.5824 0.0109
H 0.6448 -2.5145 -0.3971
H -1.1017 -0.8946 -2.3778
H 0.4023 -1.8255 -2.8074

19
O=[N+]([O-])CNCC1CC1 conformer 3, 0.054 eV
O 2.3740 -3.2331 -0.2921
N 1.6969 -2.3715 -0.8259
O 2.0616 -1.6326 -1.7246
C 0.2364 -2.2397 -0.3436
N -0.3303 -0.9736 -0.5485
C 0.2803 0.1057 0.2258
C -0.3494 1.4237 -0.1081
C -0.4275 2.4797 0.9557
C -1.6745 1.7729 0.4999
H 0.2857 -2.5051 0.7082
H -0.2812 -3.0152 -0.9026
H -0.3627 -0.7420 -1.5314
H 1.3627 0.1621 0.0609
H 0.1169 -0.1159 1.2834
H -0.1694 1.7741 -1.1165
H -0.2885 3.5077 0.6599
H -0.0372 2.2314 1.9316
H -2.1128 1.0442 1.1655
H -2.3810 2.3271 -0.0977

19
O=[N+]([O-])CNCC1CC1 conformer 4, 0.074 eV
O -2.4040 -1.9917 0.7884
N -1.9788 -1.8565 -0.3467
O -2.6569 -1.7918 -1.3583
C -0.4475 -1.7929 -0.5292
N 0.2474 -1.2892 0.5809
C -0.0497 0.0990 0.9469
C 0.2255 1.0572 -0.1778
C 0.8451 2.3863 0.1494
C 1.6516 1.3306 -0.5539
H -0.1750 -2.8238 -0.7398
H -0.3152 -1.1836 -1.4164
H 0.1447 -1.8998 1.3781
H -1.0849 0.2134 1.2872
H 0.5997 0.3454 1.7870
H -0.4994 1.0696 -0.9812
H 0.5278 3.2456 -0.4203
H 1.0730 2.5868 1.1859
H 2.4090 0.8126 0.0153
H 1.8877 1.4829 -1.5955